Calculated geometry (isolated molecules, Å, at the energy minimum)

39
C14H21N3O
H 2.61 -3.27 -0.83
N 0.14 1.62 -0.30
H -0.47 1.67 2.39
C 1.27 -2.20 -2.11
H 0.78 -2.29 0.63
H 2.42 -1.99 1.17
C -4.29 1.94 -0.92
C 0.02 0.19 0.01
C 1.89 0.43 1.71
C -0.92 -0.08 1.20
H 1.28 0.60 3.77
H 1.25 -0.05 -2.42
C -0.79 2.44 -0.58
H 0.51 -2.98 -1.97
H -5.23 1.43 -0.97
N -3.09 1.31 -0.71
H 3.13 -1.64 -1.20
H -1.93 0.21 0.94
H -0.49 3.47 -0.78
H -1.17 0.33 3.29
C 1.47 -0.23 0.39
H -0.91 -1.52 -0.88
C -0.49 -0.58 -1.22
H 2.91 0.12 1.95
N -4.22 3.24 -1.04
H -0.94 -1.16 1.35
C -0.47 0.58 2.50
H 2.11 0.20 -0.39
O -2.86 3.50 -0.91
C 2.25 -2.24 -0.95
C -2.26 2.31 -0.71
C 1.70 -1.74 0.38
C 0.94 0.12 2.86
H 0.93 -0.96 3.05
H 1.91 1.51 1.56
H -1.33 -0.02 -1.64
H 0.01 -0.93 -3.27
C 0.54 -0.87 -2.32
H 1.81 -2.46 -3.03
SMILES: C(=N/[C@@]12CCCCC[C@@H]1CCCC2)/c1ncno1

39
C14H21N3O
C -0.38 1.48 2.58
N 2.31 -4.23 0.49
C -1.73 1.92 2.02
H 0.88 2.17 -3.18
H 1.00 -0.18 2.44
H -1.64 2.32 -2.32
C -1.34 0.48 -0.01
C 0.03 0.02 0.52
H -2.71 2.13 0.10
H 2.13 0.38 0.41
H 1.24 -0.12 -2.00
H -1.98 2.92 2.37
H 2.42 1.15 -1.77
H 2.03 -1.65 1.04
H -1.03 2.62 0.11
C 0.46 1.89 -2.21
H -2.04 -0.23 0.44
C -1.72 1.87 0.49
C 1.31 -3.47 0.15
C 1.18 -2.05 0.48
C 1.23 0.81 -0.03
C -0.99 1.45 -2.42
C -1.51 0.32 -1.53
C 1.38 0.87 -1.55
H 1.18 1.83 0.34
H 2.52 -6.32 -0.00
C 0.02 0.11 2.05
C 1.94 -5.42 -0.07
H 0.38 2.22 2.31
N 0.14 -1.40 0.14
N 0.80 -5.41 -0.70
O 0.37 -4.09 -0.56
H 0.49 2.80 -1.61
H -2.51 1.25 2.39
H -0.70 -0.63 2.42
H -0.42 1.46 3.67
H -1.12 1.11 -3.45
H -1.05 -0.62 -1.82
H -2.57 0.21 -1.73
SMILES: C(=N\[C@@]12CCCCC[C@@H]1CCCC2)/c1ncno1

39
C14H21N3O
C -2.39 -1.47 -0.65
H -1.05 0.38 2.35
H 2.55 -1.90 -0.18
C 0.99 -0.35 2.50
H -0.39 -3.23 -1.87
H 1.42 0.65 2.43
H -1.81 0.53 -1.10
H -0.44 2.20 1.65
C 0.05 2.17 0.68
N 0.20 1.15 -0.06
H -2.67 -2.68 -2.41
H -0.44 -2.38 -3.40
C 0.55 3.48 0.25
H -0.88 -1.33 2.04
C 0.51 -1.24 -0.27
H 0.10 -2.19 0.09
H -3.48 -1.39 -0.59
H -2.28 -1.01 -2.73
C -0.40 -0.36 1.87
H 0.91 -0.58 3.56
C -2.03 -1.85 -2.09
H 1.17 6.52 0.29
N 1.51 4.96 -1.03
H 0.30 -0.26 -2.19
C 0.47 -1.27 -1.80
H 2.35 -0.17 0.04
H 1.45 -1.58 -2.17
C -0.37 -0.14 0.35
C -0.58 -2.25 -2.33
O 1.17 3.61 -0.93
H 2.93 -1.24 2.21
H -2.44 0.35 0.52
C 1.93 -1.14 0.30
C 1.92 -1.34 1.81
H 1.59 -2.36 2.03
H -2.11 -2.26 0.05
C 1.06 5.48 0.08
C -1.80 -0.13 -0.23
N 0.44 4.59 0.92
SMILES: C(=N\[C@@]12CCCCC[C@H]1CCCC2)/c1ncno1